## Computed enthalpies of homolysis (isolated molecules, 298.15 K, some bonds left out, from a machine-learned potential, ±0.5 kcal/mol)

### OC1NCCCC1Br

bond,radicals formed,enthalpy of homolysis (kcal/mol)
O-H,[O]C1NCCCC1Br + [H],108.5
C-H,OC1NC[CH]CC1Br + [H],100.3
C-H,OC1NCCC[C]1Br + [H],98.5
N-H,OC1[N]CCCC1Br + [H],97.0
C-H,OC1NCC[CH]C1Br + [H],96.3
C-H,OC1N[CH]CCC1Br + [H],93.0
C-Br,OC1[CH]CCCN1 + [Br],73.3

### OCC(CO)CCl

bond,radicals formed,enthalpy of homolysis (kcal/mol)
O-H,[O]CC(CO)CCl + [H],106.5
C-H,OCC([CH]Cl)CO + [H],98.1
C-H,OC[C](CO)CCl + [H],96.4
C-O,[OH] + [CH2]C(CO)CCl,95.7
C-H,O[CH]C(CO)CCl + [H],93.8
C-C,OC[CH]CO + [CH2]Cl,89.6
C-C,[CH2]O + OC[CH]CCl,86.9
C-Cl,[CH2]C(CO)CO + [Cl],85.4

### ONCOc1cccs1

bond,radicals formed,enthalpy of homolysis (kcal/mol)
C-H,ONCOc1cc[c]s1 + [H],117.0
C-H,ONCOc1[c]ccs1 + [H],115.9
C-H,ONCOc1c[c]cs1 + [H],115.1
C-O,[O]CNO + [c]1cccs1,102.3
C-H,ON[CH]Oc1cccs1 + [H],96.0
N-H,O[N]COc1cccs1 + [H],85.1
O-H,[O]NCOc1cccs1 + [H],77.8
C-N,[NH]O + [CH2]Oc1cccs1,71.9
N-O,[OH] + [NH]COc1cccs1,63.7
C-O,[CH2]NO + [O]c1cccs1,50.2

### O=C(CC(F)F)OO

bond,radicals formed,enthalpy of homolysis (kcal/mol)
C-F,O=C(C[CH]F)OO + [F],120.9
C-H,O=C(C[C](F)F)OO + [H],103.2
C-H,O=C([CH]C(F)F)OO + [H],98.8
O-H,[O]OC(=O)CC(F)F + [H],97.2
C-C,[CH2]C(=O)OO + F[CH]F,89.5
C-O,O=[C]CC(F)F + [O]O,82.7
O-O,[O]C(=O)CC(F)F + [OH],46.9